Computed enthalpies of isomers (isolated molecules, 298.15 K)

**C13H22OS2 (±3 kJ/mol)**

isomer,relative enthalpy (kJ/mol)
OCC[C@H]1C[C@H]2CCSC[C@]23SCC[C@@H]3C1,0.0
C1CC[C@H]2[C@H](C1)CCC[C@@H]2O[C@@H]1CSCS1,11.3
CC(C)(C)[C@H]1CS[C@@H]2[C@H]1OC[C@H]1CCS[C@H]12,20.6
CC(=O)[C@H]1C[C@H]2SCCCC[C@]2(C)CCS1,42.5
C1CC[C@H]2[C@H](C1)CCCO[C@@H]1SCSC[C@H]21,71.8

**C13H11ClN4OS (±1.3 kJ/mol)**

isomer,relative enthalpy (kJ/mol)
CN(c1c[nH]cc1Cl)c1cccc(C#N)c1S/C=N\O,0.0
CN(c1c[nH]cc1Cl)c1cccc(C#N)c1S/C=N/O,9.8

**C8H12N2O2 (±0.9 kJ/mol)**

isomer,relative enthalpy (kJ/mol)
COC(=O)/C=C/N(C)CCC#N,0.0
COC(=O)/C=C\N(C)CCC#N,15.8

**C12H15N5O2 (±1.2 kJ/mol)**

isomer,relative enthalpy (kJ/mol)
NC(=O)[C@H]1CN[C@H](/C=N/O)[C@@H]2c3ccnnc3C[C@@H]21,0.0
NC(=O)[C@H]1CN[C@H](/C=N\O)[C@@H]2c3ccnnc3C[C@@H]21,1.5
NC(=O)[C@H]1CN[C@H](/C=N/O)[C@@H]2c3ccnnc3C[C@H]21,7.5
NC(=O)[C@H]1CN[C@H](/C=N\O)[C@H]2c3ccnnc3C[C@@H]21,10.6